Conformers (computed, isolated molecules, atoms numbered as in the SMILES, hydrogens last, ±0.4 kJ/mol)

**COC(=O)C[C@@H](CO)C(=O)OC**

conformer: shape | ΔE (kJ/mol)
1: C1-O2-C3-O4 0°; O2-C3-C5-C6 -168°; C3-C5-C6-C7 73°; C5-C6-C7-O8 59°; C6-C7-O8-H21 66°; hydrogen bond O8-H···O10 2.13 Å | 0.0
2: C1-O2-C3-O4 4°; O2-C3-C5-C6 130°; C3-C5-C6-C7 -69°; C5-C6-C7-O8 60°; C6-C7-O8-H21 65°; hydrogen bond O8-H···O10 2.19 Å | 0.4
3: C1-O2-C3-O4 1°; O2-C3-C5-C6 -166°; C3-C5-C6-C7 71°; C5-C6-C7-O8 -178°; C6-C7-O8-H21 -67°; hydrogen bond O8-H···O10 2.14 Å | 4.6
4: C1-O2-C3-O4 1°; O2-C3-C5-C6 148°; C3-C5-C6-C7 -71°; C5-C6-C7-O8 53°; C6-C7-O8-H21 60° | 6.6
5: C1-O2-C3-O4 1°; O2-C3-C5-C6 171°; C3-C5-C6-C7 174°; C5-C6-C7-O8 -61°; C6-C7-O8-H21 -72° | 8.1

**COCCc1nnon1**

1: C1-O2-C3-C4 -177°; O2-C3-C4-C5 62°; C3-C4-C5-N6 56° | 0.0
2: C1-O2-C3-C4 -180°; O2-C3-C4-C5 -176°; C3-C4-C5-N6 68° | 2.0
3: C1-O2-C3-C4 176°; O2-C3-C4-C5 -61°; C3-C4-C5-N6 105° | 3.2
4: C1-O2-C3-C4 -69°; O2-C3-C4-C5 -54°; C3-C4-C5-N6 -65° | 4.1
5: C1-O2-C3-C4 -80°; O2-C3-C4-C5 178°; C3-C4-C5-N6 -74° | 7.3